## Reaction energies (computed, isolated molecules, 298.15 K, from a machine-learned potential, ±3 kJ/mol)

| reaction | type | heat of reaction (kJ/mol) | ΔG (kJ/mol) |
| --- | --- | --- | --- |
| CSC(N)C(=O)NCN + chlorine, ClCl -> CSC(N)C(=O)NC(N)Cl + hydrogen chloride, Cl | chlorination of a saturated carbon | -133 | -130 |
| CSC(N)C(=O)NCN + methane, C -> CSC(C)N + NCNC=O | exchange of groups with methane | 39 | 27 |
| CSC(N)C(=O)NCN(C)C + methane, C -> CC(=O)NCN(C)C + CSCN | exchange of groups with methane | 17 | 3 |
| CSC(N)C(=O)NCN(C)C + water, O -> CN(C)CN + CSC(N)C(=O)O | hydrolysis of the C(=O)-N bond | 27 | 20 |